Conformers (computed, isolated molecules, atoms numbered as in the SMILES, hydrogens last, machine-learned potential, ±0.1 kcal/mol):

C=C[C@H](CO)S/C=C/[N+](=O)[O-]

conformer	shape	energy above the lowest (kcal/mol)
1	C1-C2-C3-C4 10°; C2-C3-C4-O5 173°; C3-C4-O5-H18 61°; C2-C3-S6-C7 58°; C3-S6-C7-C8 169°	0.00
2	C1-C2-C3-C4 18°; C2-C3-C4-O5 65°; C3-C4-O5-H18 -59°; C2-C3-S6-C7 58°; C3-S6-C7-C8 166°	0.63
3	C1-C2-C3-C4 -125°; C2-C3-C4-O5 171°; C3-C4-O5-H18 59°; C2-C3-S6-C7 -71°; C3-S6-C7-C8 180°	0.73
4	C1-C2-C3-C4 12°; C2-C3-C4-O5 -67°; C3-C4-O5-H18 -75°; C2-C3-S6-C7 50°; C3-S6-C7-C8 169°	0.94
5	C1-C2-C3-C4 -126°; C2-C3-C4-O5 -61°; C3-C4-O5-H18 -177°; C2-C3-S6-C7 -68°; C3-S6-C7-C8 -169°	1.26

C=C[C@H](CO)S/C=C/c1ccc(C(F)(F)F)cc1

conformer	shape	energy above the lowest (kcal/mol)
1	C1-C2-C3-C4 8°; C2-C3-C4-O5 174°; C3-C4-O5-H25 55°; C2-C3-S6-C7 61°; C3-S6-C7-C8 150°	0.00
2	C1-C2-C3-C4 -126°; C2-C3-C4-O5 173°; C3-C4-O5-H25 53°; C2-C3-S6-C7 -71°; C3-S6-C7-C8 -152°	0.82
3	C1-C2-C3-C4 -119°; C2-C3-C4-O5 64°; C3-C4-O5-H25 -56°; C2-C3-S6-C7 -64°; C3-S6-C7-C8 -155°	0.94
4	C1-C2-C3-C4 11°; C2-C3-C4-O5 -67°; C3-C4-O5-H25 -66°; C2-C3-S6-C7 54°; C3-S6-C7-C8 156°	1.02
5	C1-C2-C3-C4 -125°; C2-C3-C4-O5 172°; C3-C4-O5-H25 53°; C2-C3-S6-C7 -80°; C3-S6-C7-C8 146°	1.15

C=C[C@H](CO)S/C=C\c1ccc(C(F)(F)F)cc1

conformer	shape	energy above the lowest (kcal/mol)
1	C1-C2-C3-C4 8°; C2-C3-C4-O5 174°; C3-C4-O5-H25 56°; C2-C3-S6-C7 60°; C3-S6-C7-C8 154°	0.00
2	C1-C2-C3-C4 9°; C2-C3-C4-O5 -66°; C3-C4-O5-H25 -51°; C2-C3-S6-C7 -162°; C3-S6-C7-C8 -159°	1.34
3	C1-C2-C3-C4 -115°; C2-C3-C4-O5 -179°; C3-C4-O5-H25 67°; C2-C3-S6-C7 -157°; C3-S6-C7-C8 -162°	1.42
4	C1-C2-C3-C4 7°; C2-C3-C4-O5 176°; C3-C4-O5-H25 67°; C2-C3-S6-C7 -150°; C3-S6-C7-C8 -161°	1.48
5	C1-C2-C3-C4 -126°; C2-C3-C4-O5 -59°; C3-C4-O5-H25 -54°; C2-C3-S6-C7 -174°; C3-S6-C7-C8 50°	2.95

C=C[C@H](CO)S/C=C\c1ccc([N+](=O)[O-])cc1

conformer	shape	energy above the lowest (kcal/mol)
1	C1-C2-C3-C4 6°; C2-C3-C4-O5 174°; C3-C4-O5-H24 56°; C2-C3-S6-C7 56°; C3-S6-C7-C8 180°	0.00
2	C1-C2-C3-C4 -123°; C2-C3-C4-O5 172°; C3-C4-O5-H24 56°; C2-C3-S6-C7 -73°; C3-S6-C7-C8 -166°	0.18
3	C1-C2-C3-C4 -109°; C2-C3-C4-O5 67°; C3-C4-O5-H24 -58°; C2-C3-S6-C7 -170°; C3-S6-C7-C8 -165°	0.63
4	C1-C2-C3-C4 -130°; C2-C3-C4-O5 -60°; C3-C4-O5-H24 -58°; C2-C3-S6-C7 -171°; C3-S6-C7-C8 -159°	0.78
5	C1-C2-C3-C4 5°; C2-C3-C4-O5 178°; C3-C4-O5-H24 69°; C2-C3-S6-C7 -145°; C3-S6-C7-C8 177°	1.07